**Conformers of C#CCCCCCCC, computed (isolated molecules, atoms numbered as in the SMILES, hydrogens last, from a machine-learned potential, ±0.4 kJ/mol)**

conformer  shape                                                                                         energy above the lowest (kJ/mol)
1          C2-C3-C4-C5 64°; C3-C4-C5-C6 -176°; C4-C5-C6-C7 -63°; C5-C6-C7-C8 -176°; C6-C7-C8-C9 -180°    0.00
2          C2-C3-C4-C5 64°; C3-C4-C5-C6 -180°; C4-C5-C6-C7 178°; C5-C6-C7-C8 64°; C6-C7-C8-C9 175°       0.00
3          C2-C3-C4-C5 -56°; C3-C4-C5-C6 -55°; C4-C5-C6-C7 -60°; C5-C6-C7-C8 -177°; C6-C7-C8-C9 179°     0.06
4          C2-C3-C4-C5 -64°; C3-C4-C5-C6 180°; C4-C5-C6-C7 179°; C5-C6-C7-C8 177°; C6-C7-C8-C9 64°       0.11
5          C2-C3-C4-C5 -176°; C3-C4-C5-C6 -64°; C4-C5-C6-C7 -176°; C5-C6-C7-C8 -180°; C6-C7-C8-C9 -180°  0.38